Reaction enthalpies from bond strengths (computed, gas phase, 298.15 K, bond dissociation enthalpies in kJ/mol, ±2 kJ/mol):

NC(=O)Cc1cccs1 + F → Fc1cccs1 + CC(N)=O: ΔH 78.1 kJ/mol
  broken: C-C in NC(=O)Cc1cccs1 439.1, F-H in F 570.3
  formed: C-F in Fc1cccs1 519.1, C-H in CC(N)=O 412.2

C#CCC(=O)N(C)C + OO → C#CCO + CN(C)C(=O)O: ΔH -273.2 kJ/mol
  broken: C-C in C#CCC(=O)N(C)C 304.2, O-O in OO 209.5
  formed: C-O in C#CCO 337.1, C-O in CN(C)C(=O)O 449.8

C#CCC(=O)N(C)CC(=O)O + C → C#CCC(C)=O + CNCC(=O)O: ΔH 65.6 kJ/mol
  broken: C-N in C#CCC(=O)N(C)CC(=O)O 382.8, C-H in C 438.0
  formed: C-C in C#CCC(C)=O 359.2, N-H in CNCC(=O)O 396.0